Proton affinities (computed, gas phase, 298.15 K, machine-learned potential, ±2 kJ/mol):

C#Cc1ccc(C=O)[nH]1:

ion formed	atom	proton affinity (kJ/mol)
C#Cc1ccc(C=[OH+])[nH]1	O	866

C#Cc1ccc(NC(C)=O)[nH]1:

ion formed	atom	proton affinity (kJ/mol)
C#Cc1ccc(NC(C)=[OH+])[nH]1	O	868

C#Cc1ccc(O)[nH]1:

ion formed	atom	proton affinity (kJ/mol)
C#Cc1ccc([OH2+])[nH]1	O	710

C=Cc1ccc(C(=O)OC)[nH]1:

ion formed	atom	proton affinity (kJ/mol)
C=Cc1ccc(C(=[OH+])OC)[nH]1	O	873